Calculated conformers (gas phase, atoms numbered as in the SMILES, hydrogens last, ±0.004 eV):

**CC(=O)c1nocc1C(F)F**

| conformer | shape | energy above the lowest (eV) |
| --- | --- | --- |
| 1 | C1-C2-C4-N5 -5°; C7-C8-C9-F10 -14° | 0.000 |
| 2 | C1-C2-C4-N5 0°; C7-C8-C9-F10 -120° | 0.143 |
| 3 | C1-C2-C4-N5 -143°; C7-C8-C9-F10 112° | 0.281 |

**CC(=O)c1nsc(/N=C/c2nn[nH]c2C(N)=O)c1CCO**

| conformer | shape | energy above the lowest (eV) |
| --- | --- | --- |
| 1 | C1-C2-C4-N5 -8°; S6-C7-N8-C9 31°; N8-C9-C10-N11 -176°; N13-C14-C15-N16 179°; C14-C15-N16-H27 0°; hydrogen bond N16-H···N8 1.96 Å | 0.000 |
| 2 | C1-C2-C4-N5 11°; S6-C7-N8-C9 -11°; N8-C9-C10-N11 177°; N13-C14-C15-N16 -180°; C14-C15-N16-H27 1°; hydrogen bond N16-H···N8 1.92 Å | 0.031 |
| 3 | C1-C2-C4-N5 13°; S6-C7-N8-C9 25°; N8-C9-C10-N11 180°; N13-C14-C15-N16 180°; C14-C15-N16-H27 180°; hydrogen bond N16-H···N8 1.94 Å; hydrogen bond O21-H···O3 2.00 Å | 0.048 |
| 4 | C1-C2-C4-N5 2°; S6-C7-N8-C9 133°; N8-C9-C10-N11 178°; N13-C14-C15-N16 -179°; C14-C15-N16-H27 1°; hydrogen bond N16-H···N8 1.94 Å | 0.177 |

**CC(=O)c1nsc(/N=C\c2nn[nH]c2C(N)=O)c1CCO**

| conformer | shape | energy above the lowest (eV) |
| --- | --- | --- |
| 1 | C1-C2-C4-N5 22°; S6-C7-N8-C9 41°; N8-C9-C10-N11 -138°; N13-C14-C15-N16 -164°; C14-C15-N16-H27 -7°; hydrogen bond O21-H···O3 1.93 Å | 0.000 |
| 2 | C1-C2-C4-N5 18°; S6-C7-N8-C9 -127°; N8-C9-C10-N11 44°; N13-C14-C15-N16 -158°; C14-C15-N16-H27 23°; hydrogen bond N16-H···O21 1.99 Å | 0.134 |
| 3 | C1-C2-C4-N5 -4°; S6-C7-N8-C9 -113°; N8-C9-C10-N11 33°; N13-C14-C15-N16 -143°; C14-C15-N16-H27 174°; hydrogen bond N16-H···O21 2.07 Å | 0.199 |
| 4 | C1-C2-C4-N5 11°; S6-C7-N8-C9 61°; N8-C9-C10-N11 34°; N13-C14-C15-N16 -169°; C14-C15-N16-H27 19°; hydrogen bond O21-H···O3 1.98 Å | 0.280 |

**CC(=O)c1nsc(S(=O)(=O)Nc2nnc[nH]2)n1**

| conformer | shape | energy above the lowest (eV) |
| --- | --- | --- |
| 1 | C1-C2-C4-N5 5°; S6-C7-S8-O9 -118°; C7-S8-N11-C12 90°; S8-N11-C12-N13 126°; hydrogen bond N16-H···N17 2.10 Å | 0.000 |
| 2 | C1-C2-C4-N5 6°; S6-C7-S8-O9 140°; C7-S8-N11-C12 -60°; S8-N11-C12-N13 136°; hydrogen bond N16-H···O9 2.29 Å | 0.032 |
| 3 | C1-C2-C4-N5 0°; S6-C7-S8-O9 128°; C7-S8-N11-C12 64°; S8-N11-C12-N13 -130° | 0.062 |
| 4 | C1-C2-C4-N5 -170°; S6-C7-S8-O9 -121°; C7-S8-N11-C12 -61°; S8-N11-C12-N13 126° | 0.072 |

**CC(=O)c1nsnc1CNO**

| conformer | shape | energy above the lowest (eV) |
| --- | --- | --- |
| 1 | C1-C2-C4-N5 1°; N7-C8-C9-N10 117°; C8-C9-N10-O11 -47°; C9-N10-O11-H18 -121°; hydrogen bond N10-H···O3 2.14 Å | 0.000 |
| 2 | C1-C2-C4-N5 -1°; N7-C8-C9-N10 10°; C8-C9-N10-O11 -75°; C9-N10-O11-H18 101° | 0.056 |
| 3 | C1-C2-C4-N5 -9°; N7-C8-C9-N10 33°; C8-C9-N10-O11 62°; C9-N10-O11-H18 122° | 0.058 |
| 4 | C1-C2-C4-N5 7°; N7-C8-C9-N10 109°; C8-C9-N10-O11 -179°; C9-N10-O11-H18 123°; hydrogen bond N10-H···O3 2.19 Å | 0.065 |
| 5 | C1-C2-C4-N5 -5°; N7-C8-C9-N10 17°; C8-C9-N10-O11 -163°; C9-N10-O11-H18 -123° | 0.092 |

**CC(=O)c1nsnc1N(C(C)=O)C(C)=O**

| conformer | shape | energy above the lowest (eV) |
| --- | --- | --- |
| 1 | C1-C2-C4-N5 27°; N7-C8-N9-C10 -116°; C8-N9-C10-C11 -173°; C8-N9-C13-C14 9° | 0.000 |
| 2 | C1-C2-C4-N5 22°; N7-C8-N9-C10 72°; C8-N9-C10-C11 6°; C8-N9-C13-C14 -175° | 0.000 |